**Geometry, calculated (gas phase, Å, at the energy minimum)**

13
C4H6BrFO
C 0.53 0.68 0.64
C -0.36 0.20 1.76
H 1.49 0.16 0.74
H -0.85 -1.52 -0.49
C -0.07 0.50 -0.74
H -1.06 0.95 -0.77
Br 1.47 -1.86 -1.28
H 0.56 1.00 -1.48
F -0.80 -0.96 -2.41
H 0.04 0.34 2.78
H 0.75 1.73 0.83
C -0.24 -0.93 -1.17
O -1.45 -0.29 1.59

Structure: O=CCC[C@@H](F)Br